## Tautomeric equilibria, computed (gas phase, 298.15 K, ±0.4 kcal/mol)

tautomer A	tautomer B	ΔH (A to B) (kcal/mol)	ΔG (A to B) (kcal/mol)
COC(=O)CC=NCO	COC(O)=CC=NCO	9.3	10.8
COC(=O)CC=NCO	COC(=O)C=CNCO	-7.5	-6.6
COC(=O)CC=NCS	COC(=O)C=CNCS	-3.0	-2.7
COC(=O)CN=CCO	COC(O)=CN=CCO	17.9	17.9
COCC=NCC=O	COCC=NC=CO	-0.4	0.7
COCC=NC[N+](=O)[O-]	COCC=NC=[N+]([O-])O	7.4	7.8
COCN=CCC(N)=O	COCNC=CC(=N)O	8.9	9.2
COCN=CCC(N)=O	COCN=CCC(=N)O	12.8	12.7
COCN=CCC(N)=O	COCN=CC=C(N)O	6.2	6.7
COCN=CCC(N)=O	COCNC=CC(N)=O	-5.9	-5.9
CSCC=NCC(=O)O	CSCC=NC=C(O)O	15.4	15.4
CSCC=NCC(N)=O	CSCC=NCC(=N)O	12.2	12.5
CSCC=NCC(N)=O	CSCC=NC=C(N)O	15.4	15.7